Calculated positions (Å), relaxed positions (Å), forces (eV/Å, ±0.009) and work on the way back, half of force times distance (eV), a distorted molecule. Atoms in the order of the SMILES, hydrogens last

C[Si](C)(C)C1=C[C@@H](CCl)C1:

atom  x (Å)  y (Å)  z (Å)  x0 (Å)  y0 (Å)  z0 (Å)  Fx (eV/Å)  Fy (eV/Å)  Fz (eV/Å)  work (eV)
C1    -2.10  1.63   -0.93  -2.12   1.65    -0.92   -1.19      1.30       1.49       0.03
Si2   -0.34  1.35   -0.50  -0.32   1.35    -0.53   1.02       0.11       -0.68      0.02
C3    0.75   1.69   -2.02  0.75    1.72    -2.01   -0.62      1.11       0.73       0.02
C4    0.20   2.40   0.95   0.18    2.41    0.93    -1.55      1.16       -0.99      0.03
C5    -0.09  -0.43  -0.08  -0.08   -0.43   -0.07   -0.23      -1.25      0.67       0.00
C6    0.67   -1.45  -0.56  0.69    -1.42   -0.55   -0.21      0.22       0.26       0.00
C7    0.23   -2.52  0.44   0.22    -2.47   0.43    -1.38      2.71       -0.78      0.08
C8    1.22   -3.13  1.31   1.23    -3.14   1.33    0.94       -1.52      1.01       0.02
Cl9   2.26   -1.97  2.15   2.28    -1.97   2.18    0.30       0.41       0.12       0.00
C10   -0.68  -1.34  1.06   -0.66   -1.33   1.03    1.29       -0.56      -1.84      0.04
H11   -2.30  2.71   -1.16  -2.30   2.70    -1.17   0.25       -0.74      0.08       0.00
H12   -2.41  1.06   -1.77  -2.44   1.05    -1.78   -0.31      -0.48      -0.46      0.01
H13   -2.76  1.42   -0.03  -2.76   1.39    -0.08   0.65       0.02       -1.10      0.03
H14   0.66   2.77   -2.32  0.66    2.76    -2.31   0.13       -0.73      0.20       0.00
H15   0.43   1.10   -2.86  0.46    1.10    -2.86   0.00       -0.30      -0.30      0.00
H16   1.79   1.49   -1.78  1.80    1.52    -1.79   0.21       -0.08      -0.12      0.00
H17   1.22   2.27   1.15   1.23    2.26    1.17    1.47       -0.19      0.35       0.01
H18   -0.37  2.17   1.84   -0.41   2.17    1.81    -0.19      -0.15      0.39       0.00
H19   0.01   3.48   0.71   0.03    3.47    0.71    0.19       -0.82      0.19       0.01
H20   1.38   -1.49  -1.37  1.41    -1.47   -1.36   0.12       -0.01      -0.12      0.00
H21   -0.39  -3.25  -0.03  -0.38   -3.27   -0.03   -0.26      -0.71      -0.20      0.01
H22   0.74   -3.69  2.11   0.75    -3.73   2.10    0.10       -0.04      -0.28      0.00
H23   1.90   -3.79  0.76   1.90    -3.78   0.75    -0.24      0.15       0.18       0.00
H24   -0.35  -1.07  2.02   -0.38   -1.05   2.04    0.11       0.34       1.10       0.01
H25   -1.73  -1.54  1.00   -1.74   -1.51   0.98    -0.61      0.02       0.09       0.00

Sum of the work: 0.34 eV. Energy above the relaxed shape: 0.33 eV